**Effects of one substituent, computed (isolated molecules, 298.15 K, ±0.02 eV)**

Bond dissociation enthalpy

| substituent | molecule | product | bond dissociation enthalpy (eV) |
| --- | --- | --- | --- |
| fluoro | CS(=O)(=O)COCOCF | [CH2]S(C)(=O)=O + [O]COCF | 3.699 |
| 2-hydroxyethyl | CS(=O)(=O)COCOCCCO | [CH2]S(C)(=O)=O + [O]COCCCO | 3.714 |
| propargyl | C#CCCOCOCS(C)(=O)=O | C#CCCOC[O] + [CH2]S(C)(=O)=O | 3.712 |
| cyclopropyl | CS(=O)(=O)COCOCC1CC1 | [CH2]S(C)(=O)=O + [O]COCC1CC1 | 3.736 |
| isopropyl | CC(C)COCOCS(C)(=O)=O | CC(C)COC[O] + [CH2]S(C)(=O)=O | 3.736 |
| dihydroxyboryl | CS(=O)(=O)COCOCB(O)O | [CH2]S(C)(=O)=O + [O]COCB(O)O | 3.748 |
| benzyl | CS(=O)(=O)COCOCCc1ccccc1 | [CH2]S(C)(=O)=O + [O]COCCc1ccccc1 | 3.770 |
| difluoromethyl | CS(=O)(=O)COCOCC(F)F | [CH2]S(C)(=O)=O + [O]COCC(F)F | 3.664 |
| H | COCOCS(C)(=O)=O | COC[O] + [CH2]S(C)(=O)=O | 3.746 |

| substituent | molecule | product | bond dissociation enthalpy (eV) |
| --- | --- | --- | --- |
| aminomethyl | Cc1ccc2ccc(CN)cc2n1 | Cc1ccc2ccc(CN)[c]c2n1 + [H] | 4.978 |
| methylthio | CSc1ccc2ccc(C)nc2c1 | CSc1[c]c2nc(C)ccc2cc1 + [H] | 4.964 |
| acetoxy | CC(=O)Oc1ccc2ccc(C)nc2c1 | CC(=O)Oc1[c]c2nc(C)ccc2cc1 + [H] | 5.074 |
| carboxy | Cc1ccc2ccc(C(=O)O)cc2n1 | Cc1ccc2ccc(C(=O)O)[c]c2n1 + [H] | 5.030 |
| cyclopropyl | Cc1ccc2ccc(C3CC3)cc2n1 | Cc1ccc2ccc(C3CC3)[c]c2n1 + [H] | 4.968 |
| bromo | Cc1ccc2ccc(Br)cc2n1 | Cc1ccc2ccc(Br)[c]c2n1 + [H] | 5.034 |
| hydroxy | Cc1ccc2ccc(O)cc2n1 | Cc1ccc2ccc(O)[c]c2n1 + [H] | 5.019 |
| ethyl | CCc1ccc2ccc(C)nc2c1 | CCc1[c]c2nc(C)ccc2cc1 + [H] | 4.976 |
| cyano | Cc1ccc2ccc(C#N)cc2n1 | Cc1ccc2ccc(C#N)[c]c2n1 + [H] | 5.060 |
| formyl | Cc1ccc2ccc(C=O)cc2n1 | Cc1ccc2ccc(C=O)[c]c2n1 + [H] | 5.012 |
| fluoro | Cc1ccc2ccc(F)cc2n1 | Cc1ccc2ccc(F)[c]c2n1 + [H] | 5.099 |
| vinyl | C=Cc1ccc2ccc(C)nc2c1 | C=Cc1[c]c2nc(C)ccc2cc1 + [H] | 4.995 |
| dimethylamino | Cc1ccc2ccc(N(C)C)cc2n1 | Cc1ccc2ccc(N(C)C)[c]c2n1 + [H] | 4.946 |
| mercapto | Cc1ccc2ccc(S)cc2n1 | Cc1ccc2ccc(S)[c]c2n1 + [H] | 4.987 |
| methoxy | COc1ccc2ccc(C)nc2c1 | COc1[c]c2nc(C)ccc2cc1 + [H] | 4.995 |
| chloro | Cc1ccc2ccc(Cl)cc2n1 | Cc1ccc2ccc(Cl)[c]c2n1 + [H] | 5.057 |
| acetyl | CC(=O)c1ccc2ccc(C)nc2c1 | CC(=O)c1[c]c2nc(C)ccc2cc1 + [H] | 4.942 |
| ethynyl | C#Cc1ccc2ccc(C)nc2c1 | C#Cc1[c]c2nc(C)ccc2cc1 + [H] | 5.037 |
| nitro | Cc1ccc2ccc([N+](=O)[O-])cc2n1 | Cc1ccc2ccc([N+](=O)[O-])[c]c2n1 + [H] | 5.106 |
| methyl | Cc1ccc2ccc(C)nc2c1 | Cc1[c]c2nc(C)ccc2cc1 + [H] | 4.978 |

Hydrolysis of the C(=O)-O bond with O

| substituent | molecule | product | reaction enthalpy (eV) |
| --- | --- | --- | --- |
| cyano | CSCOC(=O)C(N)C#N | CSCO + N#CC(N)C(=O)O | 0.151 |
| chloro | CSCOC(=O)C(N)Cl | CSCO + NC(Cl)C(=O)O | 0.103 |
| phenyl | CSCOC(=O)C(N)c1ccccc1 | CSCO + NC(C(=O)O)c1ccccc1 | 0.153 |
| formyl | CSCOC(=O)C(N)C=O | CSCO + NC(C=O)C(=O)O | -0.012 |
| trifluoromethyl | CSCOC(=O)C(N)C(F)(F)F | CSCO + NC(C(=O)O)C(F)(F)F | 0.140 |
| H | CSCOC(=O)CN | CSCO + NCC(=O)O | 0.079 |
| acetyl | CSCOC(=O)C(N)C(C)=O | CC(=O)C(N)C(=O)O + CSCO | -0.033 |
| aminomethyl | CSCOC(=O)C(N)CN | CSCO + NCC(N)C(=O)O | 0.006 |
| methylsulfonyl | CSCOC(=O)C(N)S(C)(=O)=O | CS(=O)(=O)C(N)C(=O)O + CSCO | 0.224 |
| isopropyl | CSCOC(=O)C(N)C(C)C | CC(C)C(N)C(=O)O + CSCO | 0.084 |
| ethyl | CCC(N)C(=O)OCSC | CCC(N)C(=O)O + CSCO | 0.119 |
| fluoro | CSCOC(=O)C(N)F | CSCO + NC(F)C(=O)O | 0.104 |
| methoxy | COC(N)C(=O)OCSC | COC(N)C(=O)O + CSCO | 0.079 |
| mercapto | CSCOC(=O)C(N)S | CSCO + NC(S)C(=O)O | 0.102 |
| vinyl | C=CC(N)C(=O)OCSC | C=CC(N)C(=O)O + CSCO | 0.074 |
| nitro | CSCOC(=O)C(N)[N+](=O)[O-] | CSCO + NC(C(=O)O)[N+](=O)[O-] | 0.130 |
| amino | CSCOC(=O)C(N)N | CSCO + NC(N)C(=O)O | 0.053 |
| cyclopropyl | CSCOC(=O)C(N)C1CC1 | CSCO + NC(C(=O)O)C1CC1 | 0.101 |
| dimethylamino | CSCOC(=O)C(N)N(C)C | CN(C)C(N)C(=O)O + CSCO | 0.080 |
| ethynyl | C#CC(N)C(=O)OCSC | C#CC(N)C(=O)O + CSCO | 0.118 |